**Bond lengths and angles (calculated, isolated molecules, atoms numbered as in the SMILES, hydrogens last)**

N#Cc1ccc(Cl)nc1:

bond	length (Å)
N1#C2	1.158
C2-C3	1.432
C3:C4	1.397
C4:C5	1.381
C5:C6	1.394
C6-Cl7	1.725
C6:N8	1.320
N8:C9	1.333
C9:C3	1.393

angle	value (degrees)
N1-C2-C3	179.9
C2-C3-C4	121.1
C2-C3-C9	120.2
C4-C3-C9	118.7
C3-C4-C5	118.6
C4-C5-C6	117.6
C5-C6-Cl7	118.5
C5-C6-N8	124.9
Cl7-C6-N8	116.6
C6-N8-C9	117.2
N8-C9-C3	123.1

C[C@H](COC(F)(F)F)c1c(CO[C@H]2CN2)ccc2scnc12:

bond	length (Å)
C1-C2	1.529
C2-C3	1.519
C3-O4	1.443
O4-C5	1.332
C5-F6	1.341
C5-F7	1.323
C5-F8	1.340
C2-C9	1.514
C9:C10	1.396
C10-C11	1.509
C11-O12	1.427
O12-C13	1.383
C13-C14	1.464
C14-N15	1.484
C10:C16	1.406
C16:C17	1.382
C17:C18	1.393
C18:S19	1.727
S19:C20	1.734
C20:N21	1.292
N21:C22	1.390
C22:C9	1.409
N15-C13	1.456
C22:C18	1.407

angle	value (degrees)
C1-C2-C3	112.0
C1-C2-C9	112.4
C3-C2-C9	109.9
C2-C3-O4	106.6
C3-O4-C5	115.0
O4-C5-F6	112.8
O4-C5-F7	108.6
O4-C5-F8	112.9
F6-C5-F7	108.1
F6-C5-F8	106.3
F7-C5-F8	108.0
C2-C9-C10	121.8
C2-C9-C22	121.1
C10-C9-C22	117.2

CN(CC(F)(F)Cl)c1nnn([Si@](C)(CN)[C@H](S)P(C)C)n1:

bond	length (Å)
C1-N2	1.453
N2-C3	1.436
C3-C4	1.519
C4-F5	1.345
C4-F6	1.344
C4-Cl7	1.762
N2-C8	1.366
C8:N9	1.357
N9:N10	1.311
N10:N11	1.319
N11-Si12	1.809
Si12-C13	1.845
Si12-C14	1.864
C14-N15	1.469
Si12-C16	1.873
C16-S17	1.837
C16-P18	1.854
P18-C19	1.838
P18-C20	1.835
N11:N21	1.346
N21:C8	1.328

angle	value (degrees)
C1-N2-C3	118.3
C1-N2-C8	118.4
C3-N2-C8	118.0
N2-C3-C4	112.6
C3-C4-F5	110.7
C3-C4-F6	109.0
C3-C4-Cl7	112.8
F5-C4-F6	107.0
F5-C4-Cl7	108.3
F6-C4-Cl7	108.9
N2-C8-N9	123.2
N2-C8-N21	124.1
N9-C8-N21	112.7
C8-N9-N10	105.4

CN(CC(F)(F)Cl)c1nnn([Si@](C)(CN)[C@@H](S)P(C)C)n1:

bond	length (Å)
C1-N2	1.455
N2-C3	1.437
C3-C4	1.519
C4-F5	1.345
C4-F6	1.344
C4-Cl7	1.760
N2-C8	1.365
C8:N9	1.357
N9:N10	1.311
N10:N11	1.321
N11-Si12	1.805
Si12-C13	1.844
Si12-C14	1.865
C14-N15	1.470
Si12-C16	1.876
C16-S17	1.829
C16-P18	1.862
P18-C19	1.833
P18-C20	1.833
N11:N21	1.346
N21:C8	1.329

angle	value (degrees)
C1-N2-C3	118.0
C1-N2-C8	117.9
C3-N2-C8	118.1
N2-C3-C4	112.6
C3-C4-F5	110.7
C3-C4-F6	108.9
C3-C4-Cl7	112.7
F5-C4-F6	106.9
F5-C4-Cl7	108.4
F6-C4-Cl7	109.0
N2-C8-N9	122.9
N2-C8-N21	124.6
N9-C8-N21	112.6
C8-N9-N10	105.5

Nc1ccc(/C=C/C=C\C=C/Cl)cc1:

bond	length (Å)
N1-C2	1.393
C2:C3	1.395
C3:C4	1.387
C4:C5	1.398
C5-C6	1.458
C6=C7	1.348
C7-C8	1.443
C8=C9	1.353
C9-C10	1.444
C10=C11	1.339
C11-Cl12	1.725
C5:C13	1.401
C13:C14	1.383
C14:C2	1.399

angle	value (degrees)
N1-C2-C3	120.9
N1-C2-C14	120.5
C3-C2-C14	118.5
C2-C3-C4	120.3
C3-C4-C5	121.8
C4-C5-C6	119.2
C4-C5-C13	117.3
C6-C5-C13	123.5
C5-C6-C7	127.1
C6-C7-C8	122.1
C7-C8-C9	126.8
C8-C9-C10	125.2
C9-C10-C11	125.7
C10-C11-Cl12	123.7

Nc1ccc(/C=C/C=C\C=C\Cl)cc1:

bond	length (Å)
N1-C2	1.394
C2:C3	1.399
C3:C4	1.383
C4:C5	1.401
C5-C6	1.458
C6=C7	1.348
C7-C8	1.443
C8=C9	1.352
C9-C10	1.447
C10=C11	1.338
C11-Cl12	1.722
C5:C13	1.398
C13:C14	1.387
C14:C2	1.395

angle	value (degrees)
N1-C2-C3	120.5
N1-C2-C14	120.9
C3-C2-C14	118.5
C2-C3-C4	120.8
C3-C4-C5	121.3
C4-C5-C6	123.5
C4-C5-C13	117.3
C6-C5-C13	119.2
C5-C6-C7	127.1
C6-C7-C8	122.1
C7-C8-C9	126.5
C8-C9-C10	125.6
C9-C10-C11	121.7
C10-C11-Cl12	122.6